# Computed torsional profiles (gas phase, the rest relaxed at each angle, atoms numbered as in the SMILES, hydrogens last, ±0.004 eV)

## FC(F)(F)c1ccc(-c2ccno2)cc1

C7-C8-C9-C10 angle (degrees): relative energy (eV)
0: 0.000
15: 0.004
30: 0.020
45: 0.053
60: 0.100
75: 0.146
90: 0.167
105: 0.146
120: 0.098
135: 0.051
150: 0.019
165: 0.004
180: 0.000
195: 0.004
210: 0.019
225: 0.051
240: 0.098
255: 0.146
270: 0.167
285: 0.146
300: 0.100
315: 0.053
330: 0.020
345: 0.004

## COC1=NOCC1

C1-O2-C3-N4 angle (degrees): relative energy (eV)
0: 0.000
15: 0.022
30: 0.086
45: 0.173
60: 0.253
75: 0.306
90: 0.323
105: 0.315
120: 0.301
135: 0.285
150: 0.275
165: 0.276
180: 0.285
195: 0.276
210: 0.275
225: 0.285
240: 0.301
255: 0.315
270: 0.323
285: 0.306
300: 0.253
315: 0.173
330: 0.086
345: 0.022